## Computed isomers (isolated molecules, 298.15 K, machine-learned potential, ±0.3 kcal/mol)

### C17H26N2O3S

{"isomer": "COC(=O)[C@@H]1CNC[C@]2(COc3ccc(C(C)C)s3)NCC[C@H]12", "relative_enthalpy_kcal_per_mol": 0.0}
{"isomer": "COC(=O)[C@@H]1CNC[C@@]2(COc3ccc(C(C)C)s3)NCC[C@@H]12", "relative_enthalpy_kcal_per_mol": 0.5}
{"isomer": "COC(=O)[C@@H]1CNC[C@]2(COc3ccc(C(C)C)s3)NCC[C@@H]12", "relative_enthalpy_kcal_per_mol": 1.4}
{"isomer": "COC(=O)[C@@H]1CNC[C@@]2(COc3ccc(C(C)C)s3)NCC[C@H]12", "relative_enthalpy_kcal_per_mol": 1.7}

### C7H4N4O2

{"isomer": "O=C(O)c1cc2nnncc2cn1", "relative_enthalpy_kcal_per_mol": 0.0}
{"isomer": "N#CC(=O)c1cncc(/C=N/O)n1", "relative_enthalpy_kcal_per_mol": 28.6}
{"isomer": "O=[N+]([O-])c1nnc2ccccc2n1", "relative_enthalpy_kcal_per_mol": 60.1}
{"isomer": "O=[N+]([O-])c1nncc2ccncc12", "relative_enthalpy_kcal_per_mol": 61.6}

### C16H28N2O

{"isomer": "NN[C@@]1(/C=C/[C@@H]2CC[C@H]3CCCC[C@@H]32)CCCCO1", "relative_enthalpy_kcal_per_mol": 0.0}
{"isomer": "NN[C@@]1(/C=C/[C@@H]2CC[C@H]3CCCC[C@H]32)CCCCO1", "relative_enthalpy_kcal_per_mol": 1.3}
{"isomer": "NN[C@@]1(/C=C\\[C@@H]2CC[C@@H]3CCCC[C@@H]32)CCCCO1", "relative_enthalpy_kcal_per_mol": 6.0}

### C14H20N4O2S3

{"isomer": "CN[C@@H]1CC[C@@H](Oc2ccns2)C[C@@H]1S[C@H](C)Oc1ncns1", "relative_enthalpy_kcal_per_mol": 0.0}
{"isomer": "CN[C@@H]1CC[C@@H](Oc2ccns2)C[C@H]1S[C@H](C)Oc1ncns1", "relative_enthalpy_kcal_per_mol": 0.2}
{"isomer": "CN[C@@H]1CC[C@@H](Oc2ccns2)C[C@H]1S[C@@H](C)Oc1ncns1", "relative_enthalpy_kcal_per_mol": 0.3}
{"isomer": "CN[C@@H]1CC[C@H](Oc2ccns2)C[C@@H]1S[C@@H](C)Oc1ncns1", "relative_enthalpy_kcal_per_mol": 2.6}